Conformers of [O-]/[O+]=C/OC(F)(F)F (computed, gas phase, atoms numbered as in the SMILES, hydrogens last, ±0.1 kcal/mol)

conformer: shape, energy above the lowest (kcal/mol)
1: O2-C3-O4-C5 1°; C3-O4-C5-F6 -61°, 0.00
2: O2-C3-O4-C5 180°; C3-O4-C5-F6 -180°, 0.26